Geometry and vibrations of COC(=O)[C@@H]1CS[C@H]2CCO[C@@H]2C1, C9H14O3S, computed (isolated molecules, Å, at the energy minimum)

27
COC(=O)[C@@H]1CS[C@H]2CCO[C@@H]2C1 C9H14O3S
C 3.29 1.94 2.37
O 2.19 1.08 2.04
C 2.25 0.56 0.80
O 3.15 0.77 0.03
C 1.02 -0.27 0.50
C 1.31 -1.22 -0.65
S -0.08 -2.33 -1.03
C -1.26 -1.00 -1.31
C -2.71 -1.40 -1.53
C -3.46 -0.13 -1.07
O -2.50 0.70 -0.40
C -1.39 -0.12 -0.08
C -0.16 0.69 0.21
H 4.23 1.39 2.30
H 3.10 2.26 3.39
H 3.32 2.79 1.69
H 0.78 -0.84 1.40
H 1.58 -0.66 -1.55
H 2.15 -1.87 -0.41
H -0.91 -0.38 -2.14
H -2.96 -2.25 -0.90
H -2.93 -1.67 -2.56
H -4.27 -0.38 -0.39
H -3.86 0.44 -1.90
H -1.63 -0.76 0.78
H 0.08 1.31 -0.66
H -0.32 1.34 1.07

Frequencies (harmonic, cm-1): 24, 66, 81, 99, 153, 161, 177, 205, 259, 277, 321, 333, 356, 382, 451, 489, 554, 683, 702, 774, 785, 824, 836, 853, 888, 931, 953, 969, 1005, 1023, 1050, 1061, 1100, 1116, 1126, 1167, 1181, 1186, 1201, 1222, 1224, 1248, 1257, 1273, 1280, 1292, 1308, 1343, 1356, 1365, 1389, 1390, 1430, 1470, 1480, 1497, 1503, 1504, 1509, 1534, 1790, 2965, 3034, 3042, 3046, 3061, 3066, 3067, 3068, 3103, 3108, 3123, 3132, 3149, 3180
Zero-point energy: 142.4 kcal/mol
Entropy at 298.15 K (vibrations below 60 cm^-1 counted as 60): 471.0 J/(mol K)
Rotational constants (GHz): 1.413, 0.403, 0.334